Calculated bond lengths and angles (isolated molecules, atoms numbered as in the SMILES, hydrogens last)

C1CCO[C@@H]2C[C@@H]3CCC[C@@H]3CC[C@H]2CC1

bond	length (Å)
C1-C2	1.530
C2-C3	1.525
C3-O4	1.412
O4-C5	1.424
C5-C6	1.526
C6-C7	1.522
C7-C8	1.535
C8-C9	1.523
C9-C10	1.525
C10-C11	1.542
C11-C12	1.525
C12-C13	1.529
C13-C14	1.528
C14-C15	1.536
C15-C16	1.537
C16-C1	1.538
C14-C5	1.521
C11-C7	1.561

angle	value (degrees)
C2-C1-C16	117.1
C1-C2-C3	114.4
C2-C3-O4	113.7
C3-O4-C5	113.7
O4-C5-C6	109.8
O4-C5-C14	106.6
C6-C5-C14	114.7
C5-C6-C7	114.7
C6-C7-C8	112.2
C6-C7-C11	117.2
C8-C7-C11	105.1
C7-C8-C9	104.0
C8-C9-C10	101.8
C9-C10-C11	105.2

NC/C=C/C=C\C=C/OC(F)(F)F

bond	length (Å)
N1-C2	1.458
C2-C3	1.496
C3=C4	1.340
C4-C5	1.449
C5=C6	1.350
C6-C7	1.448
C7=C8	1.334
C8-O9	1.388
O9-C10	1.345
C10-F11	1.335
C10-F12	1.335
C10-F13	1.318

angle	value (degrees)
N1-C2-C3	112.4
C2-C3-C4	125.2
C3-C4-C5	122.3
C4-C5-C6	126.3
C5-C6-C7	125.1
C6-C7-C8	124.3
C7-C8-O9	119.8
C8-O9-C10	115.8
O9-C10-F11	112.3
O9-C10-F12	112.3
O9-C10-F13	108.0
F11-C10-F12	106.8
F11-C10-F13	108.7
F12-C10-F13	108.7

BCc1ccccc1

bond	length (Å)
B1-C2	1.558
C2-C3	1.518
C3:C4	1.398
C4:C5	1.389
C5:C6	1.391
C6:C7	1.391
C7:C8	1.389
C8:C3	1.398

angle	value (degrees)
B1-C2-C3	92.5
C2-C3-C4	120.6
C2-C3-C8	120.6
C4-C3-C8	118.6
C3-C4-C5	120.7
C4-C5-C6	120.1
C5-C6-C7	119.7
C6-C7-C8	120.1
C7-C8-C3	120.7

C=C[C@@H](N)N/C=C/S(C)(=O)=O

bond	length (Å)
C1=C2	1.330
C2-C3	1.503
C3-N4	1.444
C3-N5	1.461
N5-C6	1.355
C6=C7	1.349
C7-S8	1.730
S8-C9	1.769
S8=O10	1.435
S8=O11	1.437

angle	value (degrees)
C1-C2-C3	124.5
C2-C3-N4	111.6
C2-C3-N5	107.6
N4-C3-N5	115.5
C3-N5-C6	122.3
N5-C6-C7	126.6
C6-C7-S8	118.7
C7-S8-C9	104.9
C7-S8-O10	108.1
C7-S8-O11	108.6
C9-S8-O10	106.8
C9-S8-O11	107.2
O10-S8-O11	120.2

NC(=O)C(=O)c1ccc(N)cc1

bond	length (Å)
N1-C2	1.347
C2=O3	1.217
C2-C4	1.546
C4=O5	1.221
C4-C6	1.469
C6:C7	1.400
C7:C8	1.384
C8:C9	1.398
C9-N10	1.382
C9:C11	1.402
C11:C12	1.379
C12:C6	1.402

angle	value (degrees)
N1-C2-O3	124.5
N1-C2-C4	111.4
O3-C2-C4	124.1
C2-C4-O5	116.8
C2-C4-C6	120.9
O5-C4-C6	122.3
C4-C6-C7	124.2
C4-C6-C12	117.2
C7-C6-C12	118.6
C6-C7-C8	120.4
C7-C8-C9	120.8
C8-C9-N10	120.6
C8-C9-C11	118.9
N10-C9-C11	120.4

COC(=O)C/C=C\CSC

bond	length (Å)
C1-O2	1.433
O2-C3	1.343
C3=O4	1.204
C3-C5	1.511
C5-C6	1.496
C6=C7	1.336
C7-C8	1.492
C8-S9	1.816
S9-C10	1.800

angle	value (degrees)
C1-O2-C3	114.3
O2-C3-O4	123.5
O2-C3-C5	110.8
O4-C3-C5	125.7
C3-C5-C6	112.1
C5-C6-C7	126.0
C6-C7-C8	126.6
C7-C8-S9	111.7
C8-S9-C10	99.3